# Calculated electron affinities of radicals (gas phase, 298.15 K, from a machine-learned potential, ±0.02 eV)

radical,anion,electron affinity (eV)
[NH]CC1CC(C(F)(F)F)CO1,[NH-]CC1CC(C(F)(F)F)CO1,1.306
[NH]CC1CC(C2CC2)CO1,[NH-]CC1CC(C2CC2)CO1,0.921